Geometry and vibrations, calculated (isolated molecules, Å, at the energy minimum)

**O=C(C[N+](=O)[O-])NCB(O)O, C3H7BN2O5**

Vibrational wavenumbers, cm⁻¹: 35, 41, 62, 94, 144, 173, 227, 260, 333, 398, 434, 449, 534, 571, 602, 644, 668, 714, 778, 804, 822, 856, 942, 968, 1008, 1037, 1095, 1146, 1224, 1278, 1292, 1316, 1334, 1409, 1418, 1460, 1464, 1469, 1589, 1620, 1724, 3036, 3107, 3130, 3203, 3600, 3632, 3848
Zero-point energy: 3.595 eV
Entropy at 298.15 K (vibrations below 60 cm^-1 counted as 60): 440.6 J/(mol K)
Rotational constants (GHz): 2.657, 0.520, 0.463

18
C3H7BN2O5
H 0.6332 0.2238 2.6079
C -0.1687 -0.5392 0.7734
C -0.3577 0.1470 -1.5792
O 1.8812 -1.1575 -1.5828
N -1.3399 0.8659 2.5421
H -0.6687 1.3162 0.1987
C -0.3130 -0.1737 2.2475
H 1.4351 -1.5831 -0.8332
H -0.7372 1.0390 -2.0705
O -2.2778 0.5497 3.2472
O -1.1652 1.9801 2.0566
O 0.2074 -1.6809 0.5194
N -0.4132 0.4008 -0.1349
O 1.4925 0.4408 -3.2633
H -0.5915 -1.0654 2.7935
H 2.3466 0.1241 -3.5671
B 1.0869 -0.2201 -2.1450
H -1.0498 -0.6674 -1.8102

**O=C(C[N+](=O)[O-])NCBr, C3H5BrN2O3**

Vibrational wavenumbers, cm⁻¹: 39, 44, 62, 91, 175, 280, 326, 408, 446, 541, 590, 635, 666, 694, 795, 844, 953, 998, 1010, 1144, 1211, 1264, 1268, 1313, 1332, 1409, 1460, 1478, 1566, 1619, 1774, 3106, 3138, 3204, 3219, 3590
Zero-point energy: 2.646 eV
Entropy at 298.15 K (vibrations below 60 cm^-1 counted as 60): 416.1 J/(mol K)
Rotational constants (GHz): 2.780, 0.458, 0.421

14
C3H5BrN2O3
N -0.2653 -2.1577 0.2214
H -0.0816 -0.1474 -1.2563
O 0.1769 1.1292 1.6017
H 1.5090 -1.3117 0.8933
O 0.0101 -2.1844 -0.9749
N -0.2149 0.5771 -0.5677
O -1.0676 -2.8853 0.7724
C 0.1138 0.3008 0.7211
Br 1.3206 2.7329 -1.5630
H -1.0280 1.9823 -1.8467
C 0.4460 -1.1500 1.0578
H -0.7211 2.5268 -0.1612
C -0.3743 1.9205 -0.9874
H 0.1764 -1.3331 2.0895

**O=C(C[N+](=O)[O-])NCC1CC1, C6H10N2O3**

Vibrational wavenumbers, cm⁻¹: 27, 41, 68, 73, 91, 184, 241, 301, 344, 362, 446, 471, 558, 585, 658, 696, 781, 796, 807, 851, 874, 946, 956, 962, 1005, 1036, 1056, 1085, 1105, 1137, 1202, 1204, 1215, 1230, 1283, 1321, 1328, 1371, 1410, 1439, 1463, 1477, 1486, 1521, 1579, 1615, 1753, 3062, 3110, 3118, 3146, 3152, 3162, 3208, 3234, 3248, 3608
Zero-point energy: 4.618 eV
Entropy at 298.15 K (vibrations below 60 cm^-1 counted as 60): 441.8 J/(mol K)
Rotational constants (GHz): 2.061, 0.580, 0.550

21
C6H10N2O3
H -2.0974 -0.7278 0.5359
H -2.8535 0.8229 -0.0579
H 3.0037 -0.2026 1.8093
H 1.6791 0.2360 2.9335
C 1.0132 -0.4808 1.0379
N 2.2112 1.6976 1.5448
N 0.9780 -0.1569 -0.2646
H -3.2077 -0.2185 -2.3206
H -2.4666 -1.7669 -1.7163
C 0.0284 -0.7751 -1.1776
H -0.2159 -1.7542 -0.7685
C -2.2934 -0.0679 -0.2959
O 0.3425 -1.3495 1.5650
C -2.5075 -0.6897 -1.6489
O 2.7276 1.9382 0.4567
O 1.8376 2.5378 2.3406
H -1.0941 0.9998 -1.8153
H 0.5299 -0.9197 -2.1343
C -1.2267 0.0332 -1.3471
H 1.5843 0.5795 -0.5863
C 2.0273 0.2647 1.9099